**Computed electron affinities of radicals (gas phase, 298.15 K, ±0.5 kcal/mol)**

{"radical": "CC(C)c1cc(C[NH])nc(N(C)C)c1", "anion": "CC(C)c1cc(C[NH-])nc(N(C)C)c1", "electron_affinity_kcal_per_mol": 21.0}
{"radical": "COC1C[C](NC(C)=O)C(=O)O1", "anion": "COC1C[C-](NC(C)=O)C(=O)O1", "electron_affinity_kcal_per_mol": 42.3}
{"radical": "[CH2]C(=O)NC1CC(OC)OC1=O", "anion": "[CH2-]C(=O)NC1CC(OC)OC1=O", "electron_affinity_kcal_per_mol": 42.7}
{"radical": "N#C[CH]C1C=CCCC1C(=O)O", "anion": "N#C[CH-]C1C=CCCC1C(=O)O", "electron_affinity_kcal_per_mol": 43.9}
{"radical": "CC(=O)NCC(=O)[CH]O", "anion": "CC(=O)NCC(=O)[CH-]O", "electron_affinity_kcal_per_mol": 44.6}
{"radical": "CC(=O)N[CH]C(=O)CO", "anion": "CC(=O)N[CH-]C(=O)CO", "electron_affinity_kcal_per_mol": 49.5}
{"radical": "N#CCC1C=CCC[C]1C(=O)O", "anion": "N#CCC1C=CCC[C-]1C(=O)O", "electron_affinity_kcal_per_mol": 50.1}
{"radical": "[CH2]C(=O)OCC=Cc1cccc(O)c1", "anion": "[CH2-]C(=O)OCC=Cc1cccc(O)c1", "electron_affinity_kcal_per_mol": 51.4}
{"radical": "[CH2]C(=O)NCC(=O)CO", "anion": "[CH2-]C(=O)NCC(=O)CO", "electron_affinity_kcal_per_mol": 53.3}
{"radical": "CC(=O)OCC=Cc1cccc([O])c1", "anion": "CC(=O)OCC=Cc1cccc([O-])c1", "electron_affinity_kcal_per_mol": 57.5}
{"radical": "[C]#CCC(=C)C=CC=C", "anion": "[C-]#CCC(=C)C=CC=C", "electron_affinity_kcal_per_mol": 70.9}
{"radical": "COC1CC([N]C(C)=O)C(=O)O1", "anion": "COC1CC([N-]C(C)=O)C(=O)O1", "electron_affinity_kcal_per_mol": 72.0}
{"radical": "[N-]=[N+]=NC1CCCC1C([NH])=O", "anion": "[N-]=[N+]=NC1CCCC1C([NH-])=O", "electron_affinity_kcal_per_mol": 73.2}
{"radical": "CC(=O)[N]CC(=O)CO", "anion": "CC(=O)[N-]CC(=O)CO", "electron_affinity_kcal_per_mol": 79.4}
{"radical": "N#CCC1C=CCCC1C([O])=O", "anion": "N#CCC1C=CCCC1C(=O)[O-]", "electron_affinity_kcal_per_mol": 90.4}
{"radical": "FC1=N[N]N=N1", "anion": "Fc1nn[n-]n1", "electron_affinity_kcal_per_mol": 99.2}